Reaction enthalpies from bond strengths, calculated (gas phase, 298.15 K, bond dissociation enthalpies in kJ/mol, machine-learned potential, ±2 kJ/mol)

C#CCCCCC(N)=O + Br → C#CCCCC(Br)C(N)=O + [H][H]; broken C-H in C#CCCCCC(N)=O 394.6, Br-H in Br 364.7; formed C-Br in C#CCCCC(Br)C(N)=O 270.5, H-H in [H][H] 435.4; ΔH 759.3 - 705.9 = 53.4 kJ/mol